Conformers (computed, isolated molecules, atoms numbered as in the SMILES, hydrogens last, from a machine-learned potential, ±0.004 eV)

**O=C(O)C(=S)CC1CCC1**

conformer: shape | relative energy (eV)
1: O1-C2-O3-H11 -180°; O1-C2-C4-S5 179°; C2-C4-C6-C7 -77°; C4-C6-C7-C8 -171° | 0.000
2: O1-C2-O3-H11 -179°; O1-C2-C4-S5 177°; C2-C4-C6-C7 -89°; C4-C6-C7-C8 71° | 0.019
3: O1-C2-O3-H11 180°; O1-C2-C4-S5 -179°; C2-C4-C6-C7 98°; C4-C6-C7-C8 -173° | 0.065
4: O1-C2-O3-H11 -179°; O1-C2-C4-S5 176°; C2-C4-C6-C7 -88°; C4-C6-C7-C8 -64° | 0.067
5: O1-C2-O3-H11 -1°; O1-C2-C4-S5 148°; C2-C4-C6-C7 -72°; C4-C6-C7-C8 -171° | 0.107

**CC(C)(C)[C@H](O)Cc1nnno1**

1: C1-C2-C5-O6 59°; C2-C5-O6-H23 170°; C2-C5-C7-C8 -177°; C5-C7-C8-N9 -13°; hydrogen bond O6-H···N9 2.11 Å | 0.000
2: C1-C2-C5-O6 -176°; C2-C5-O6-H23 75°; C2-C5-C7-C8 -175°; C5-C7-C8-N9 62° | 0.091
3: C1-C2-C5-O6 60°; C2-C5-O6-H23 -72°; C2-C5-C7-C8 176°; C5-C7-C8-N9 -113° | 0.117
4: C1-C2-C5-O6 179°; C2-C5-O6-H23 -71°; C2-C5-C7-C8 62°; C5-C7-C8-N9 -122° | 0.121
5: C1-C2-C5-O6 57°; C2-C5-O6-H23 62°; C2-C5-C7-C8 -80°; C5-C7-C8-N9 -44° | 0.144

**COCOC(=O)[C@H](N)O**

1: C1-O2-C3-O4 -65°; O2-C3-O4-C5 -79°; C3-O4-C5-O6 -10°; O4-C5-C7-N8 -81°; C5-C7-N8-H16 -66°; hydrogen bond O9-H···O6 2.15 Å | 0.000
2: C1-O2-C3-O4 71°; O2-C3-O4-C5 -176°; C3-O4-C5-O6 -4°; O4-C5-C7-N8 -86°; C5-C7-N8-H16 -65°; hydrogen bond O9-H···O6 2.19 Å | 0.030
3: C1-O2-C3-O4 -71°; O2-C3-O4-C5 180°; C3-O4-C5-O6 -2°; O4-C5-C7-N8 -92°; C5-C7-N8-H16 -63°; hydrogen bond O9-H···O6 2.24 Å | 0.045
4: C1-O2-C3-O4 73°; O2-C3-O4-C5 -172°; C3-O4-C5-O6 -2°; O4-C5-C7-N8 -68°; C5-C7-N8-H16 -173°; hydrogen bond O9-H···O6 2.18 Å | 0.113
5: C1-O2-C3-O4 -69°; O2-C3-O4-C5 177°; C3-O4-C5-O6 5°; O4-C5-C7-N8 -174°; C5-C7-N8-H16 127°; hydrogen bond N8-H···O6 2.19 Å | 0.127